Isomers of C9H16N2O2, calculated (gas phase, 298.15 K, machine-learned potential, ±2 kJ/mol)

isomer,relative enthalpy (kJ/mol)
N[C@@H](C(=O)NC[C@@H]1CO1)C1CCC1,124.4
CC(=O)CNC(=O)[C@@H](N)C1CCC1,0.0